**Computed proton affinities (isolated molecules, 298.15 K, ±2 kJ/mol)**

COCC#CCNC(C)=O:

ion formed,atom,proton affinity (kJ/mol)
COCC#CCNC(C)=[OH+],O,908
C[OH+]CC#CCNC(C)=O,O,894

CS(=O)(=O)CC#CCBr:

ion formed,atom,proton affinity (kJ/mol)
CS(=O)(=[OH+])CC#CCBr,O,816

CS(=O)(=O)CC#CCC(F)(F)F:

ion formed,atom,proton affinity (kJ/mol)
CS(=O)(=[OH+])CC#CCC(F)(F)F,O,807

CS(=O)(=O)CC#CCC(N)=O:

ion formed,atom,proton affinity (kJ/mol)
CS(=O)(=O)CC#CCC(N)=[OH+],O,903